## Computed bond dissociation enthalpy by substituent (gas phase, 298.15 K, from a machine-learned potential, ±2 kJ/mol)

substituent	molecule	product	bond dissociation enthalpy (kJ/mol)
H	CN(C=O)Cc1ccco1	CN([CH]c1ccco1)C=O + [H]	344.3
trimethylsilyl	C[Si](C)(C)CN(C=O)Cc1ccco1	C[Si](C)(C)CN([CH]c1ccco1)C=O + [H]	348.1
hydroxy	O=CN(CO)Cc1ccco1	O=CN([CH]c1ccco1)CO + [H]	349.5
mercapto	O=CN(CS)Cc1ccco1	O=CN([CH]c1ccco1)CS + [H]	350.1
vinyl	C=CCN(C=O)Cc1ccco1	C=CCN([CH]c1ccco1)C=O + [H]	351.6
methoxy	COCN(C=O)Cc1ccco1	COCN([CH]c1ccco1)C=O + [H]	357.4